Computed conformers (isolated molecules, atoms numbered as in the SMILES, hydrogens last, from a machine-learned potential, ±0.1 kcal/mol)

CC(=O)N[C@@H]1C(=O)OC[C@H]1CCO

conformer: shape | relative energy (kcal/mol)
- 1: C1-C2-N4-C5 168°; C2-N4-C5-C6 -150°; C9-C10-C11-C12 -69°; C10-C11-C12-O13 63°; C11-C12-O13-H26 176° | 0.00
- 2: C1-C2-N4-C5 168°; C2-N4-C5-C6 -152°; C9-C10-C11-C12 -162°; C10-C11-C12-O13 -145°; C11-C12-O13-H26 72°; hydrogen bond O13-H···O3 2.13 Å | 0.33
- 3: C1-C2-N4-C5 170°; C2-N4-C5-C6 -151°; C9-C10-C11-C12 -65°; C10-C11-C12-O13 65°; C11-C12-O13-H26 75° | 0.66
- 4: C1-C2-N4-C5 169°; C2-N4-C5-C6 -152°; C9-C10-C11-C12 -57°; C10-C11-C12-O13 -55°; C11-C12-O13-H26 -174° | 0.91
- 5: C1-C2-N4-C5 168°; C2-N4-C5-C6 -153°; C9-C10-C11-C12 -59°; C10-C11-C12-O13 -56°; C11-C12-O13-H26 -66° | 1.00

CC(=O)N[C@@H]1C(=O)OC[C@@H]1CF

- 1: C1-C2-N4-C5 170°; C2-N4-C5-C6 -173°; C9-C10-C11-F12 61° | 0.00
- 2: C1-C2-N4-C5 174°; C2-N4-C5-C6 -167°; C9-C10-C11-F12 172° | 2.33
- 3: C1-C2-N4-C5 -172°; C2-N4-C5-C6 48°; C9-C10-C11-F12 174° | 2.56
- 4: C1-C2-N4-C5 -165°; C2-N4-C5-C6 44°; C9-C10-C11-F12 72° | 3.98
- 5: C1-C2-N4-C5 175°; C2-N4-C5-C6 -104°; C9-C10-C11-F12 -173° | 4.01

CC(=O)N[C@@H]1C(=O)OC[C@H]1CF

- 1: C1-C2-N4-C5 169°; C2-N4-C5-C6 -159°; C9-C10-C11-F12 -54° | 0.00
- 2: C1-C2-N4-C5 168°; C2-N4-C5-C6 -164°; C9-C10-C11-F12 58° | 0.86
- 3: C1-C2-N4-C5 -169°; C2-N4-C5-C6 52°; C9-C10-C11-F12 61° | 2.17
- 4: C1-C2-N4-C5 170°; C2-N4-C5-C6 -148°; C9-C10-C11-F12 -163° | 3.32
- 5: C1-C2-N4-C5 -168°; C2-N4-C5-C6 51°; C9-C10-C11-F12 -62° | 3.60

CC(=O)N[C@@H]1C(=O)OC[C@@H]1CN

- 1: C1-C2-N4-C5 172°; C2-N4-C5-C6 -175°; C9-C10-C11-N12 65°; C10-C11-N12-H23 -171° | 0.00
- 2: C1-C2-N4-C5 175°; C2-N4-C5-C6 -177°; C9-C10-C11-N12 66°; C10-C11-N12-H23 73° | 0.02
- 3: C1-C2-N4-C5 169°; C2-N4-C5-C6 -170°; C9-C10-C11-N12 -54°; C10-C11-N12-H23 160° | 0.80
- 4: C1-C2-N4-C5 172°; C2-N4-C5-C6 -173°; C9-C10-C11-N12 70°; C10-C11-N12-H23 59° | 1.49
- 5: C1-C2-N4-C5 168°; C2-N4-C5-C6 -163°; C9-C10-C11-N12 171°; C10-C11-N12-H23 -52° | 1.95

CC(=O)N[C@@H]1C(=O)OC[C@H]1CN

- 1: C1-C2-N4-C5 169°; C2-N4-C5-C6 -154°; C9-C10-C11-N12 -56°; C10-C11-N12-H23 -73° | 0.00
- 2: C1-C2-N4-C5 172°; C2-N4-C5-C6 -155°; C9-C10-C11-N12 -55°; C10-C11-N12-H23 171° | 0.05
- 3: C1-C2-N4-C5 167°; C2-N4-C5-C6 -146°; C9-C10-C11-N12 -174°; C10-C11-N12-H23 -65°; hydrogen bond N12-H···O3 2.08 Å | 0.23
- 4: C1-C2-N4-C5 169°; C2-N4-C5-C6 -152°; C9-C10-C11-N12 -62°; C10-C11-N12-H23 -61° | 1.74
- 5: C1-C2-N4-C5 170°; C2-N4-C5-C6 -177°; C9-C10-C11-N12 167°; C10-C11-N12-H23 44° | 2.77

CC(=O)N[C@@H]1C(=O)OC[C@H]1c1ccc(C)cc1

- 1: C1-C2-N4-C5 169°; C2-N4-C5-C6 -123°; C9-C10-C11-C12 107° | 0.00
- 2: C1-C2-N4-C5 173°; C2-N4-C5-C6 -125°; C9-C10-C11-C12 104° | 0.02
- 3: C1-C2-N4-C5 173°; C2-N4-C5-C6 -124°; C9-C10-C11-C12 106° | 0.06
- 4: C1-C2-N4-C5 -171°; C2-N4-C5-C6 52°; C9-C10-C11-C12 56° | 0.85
- 5: C1-C2-N4-C5 169°; C2-N4-C5-C6 -172°; C9-C10-C11-C12 -154° | 1.60